## Computed conformers (gas phase, atoms numbered as in the SMILES, hydrogens last, machine-learned potential, ±0.4 kJ/mol)

### C#CCCC(=O)/C=C(/O)CC

conformer: shape, relative energy (kJ/mol)
1: C2-C3-C4-C5 -179°; C3-C4-C5-O6 -2°; C4-C5-C7-C8 173°; C7-C8-O9-H18 -2°; C7-C8-C10-C11 88°, 0.0
2: C2-C3-C4-C5 179°; C3-C4-C5-O6 0°; C4-C5-C7-C8 172°; C7-C8-O9-H18 178°; C7-C8-C10-C11 90°, 3.7
3: C2-C3-C4-C5 67°; C3-C4-C5-O6 59°; C4-C5-C7-C8 173°; C7-C8-O9-H18 -2°; C7-C8-C10-C11 86°, 5.3
4: C2-C3-C4-C5 -72°; C3-C4-C5-O6 -19°; C4-C5-C7-C8 172°; C7-C8-O9-H18 178°; C7-C8-C10-C11 88°, 7.2

### C#CCCC(=O)/C=C(\O)CC

1: C2-C3-C4-C5 -180°; C3-C4-C5-O6 2°; C4-C5-C7-C8 -179°; C7-C8-O9-H18 0°; C7-C8-C10-C11 -116°; hydrogen bond O9-H···O6 1.66 Å, 0.0
2: C2-C3-C4-C5 179°; C3-C4-C5-O6 0°; C4-C5-C7-C8 180°; C7-C8-O9-H18 0°; C7-C8-C10-C11 0°; hydrogen bond O9-H···O6 1.66 Å, 0.4
3: C2-C3-C4-C5 69°; C3-C4-C5-O6 35°; C4-C5-C7-C8 -179°; C7-C8-O9-H18 0°; C7-C8-C10-C11 114°; hydrogen bond O9-H···O6 1.64 Å, 2.8

### CC[P@@](C)NCc1oc(N)nc1S

1: C1-C2-P3-C4 -178°; C2-P3-N5-C6 163°; P3-N5-C6-C7 65°; N5-C6-C7-O8 77°; O8-C9-N10-H25 -164°, 0.0
2: C1-C2-P3-C4 70°; C2-P3-N5-C6 166°; P3-N5-C6-C7 66°; N5-C6-C7-O8 69°; O8-C9-N10-H25 -164°, 2.0
3: C1-C2-P3-C4 75°; C2-P3-N5-C6 -43°; P3-N5-C6-C7 82°; N5-C6-C7-O8 56°; O8-C9-N10-H25 30°, 2.6
4: C1-C2-P3-C4 -179°; C2-P3-N5-C6 160°; P3-N5-C6-C7 73°; N5-C6-C7-O8 -79°; O8-C9-N10-H25 29°, 3.4
5: C1-C2-P3-C4 -173°; C2-P3-N5-C6 -64°; P3-N5-C6-C7 170°; N5-C6-C7-O8 146°; O8-C9-N10-H25 -31°, 7.4

### C[C@@H]1C[C@@H]([C@@H](O)c2cc3ccccc3[nH]2)CCO1

1: C3-C4-C5-O6 -174°; C4-C5-O6-H27 180°; C4-C5-C7-C8 112°; C1 on C2 equatorial; C5 on C4 axial, 0.0
2: C3-C4-C5-O6 168°; C4-C5-O6-H27 73°; C4-C5-C7-C8 -15°; C1 on C2 equatorial; C5 on C4 axial, 7.8
3: C3-C4-C5-O6 60°; C4-C5-O6-H27 -170°; C4-C5-C7-C8 83°; C1 on C2 equatorial; C5 on C4 axial, 10.5
4: C3-C4-C5-O6 -65°; C4-C5-O6-H27 -173°; C4-C5-C7-C8 93°; C1 on C2 equatorial; C5 on C4 axial, 10.6
5: C3-C4-C5-O6 -62°; C4-C5-O6-H27 -48°; C4-C5-C7-C8 89°; C1 on C2 equatorial; C5 on C4 axial, 12.5